# Calculated geometry and vibrations (isolated molecules, Å, at the energy minimum)

## O=C(Nc1ccccc1)N[C@@]12C[C@H]1CCCO2, C13H16N2O2

33
O=C(Nc1ccccc1)N[C@@]12C[C@H]1CCCO2 C13H16N2O2
H -1.7396 -1.8407 -1.8321
H -0.2849 -0.6275 2.6174
C 2.6500 0.2342 2.8491
C 2.7093 0.0579 -0.0845
H 3.5771 0.2620 3.4196
C 1.4874 -0.2259 0.7527
H 0.2014 -2.3270 2.7375
C -2.2330 1.4829 -2.2991
C 0.5328 -1.3297 2.4620
H 2.3792 -1.7957 3.4936
H 1.1180 1.7562 1.3303
H -3.3706 -1.9536 -3.6716
H -1.9166 2.4340 -1.9067
H 2.7227 1.0509 -0.5107
C -3.5708 0.1797 -3.8455
C 1.7373 -0.9231 3.3623
H -0.5344 -0.6429 -0.3617
H 2.1687 1.2045 2.9534
H 3.1841 -0.7073 -0.6798
O 0.7748 -1.3995 1.0204
C -1.7221 0.3054 -1.7520
O -0.5531 2.4997 -0.1827
N 0.6626 0.9428 0.9491
C -3.1517 1.4041 -3.3414
H 3.1233 -1.2643 1.4589
C -0.2567 1.3304 -0.0249
H -4.2852 0.1357 -4.6546
N -0.7837 0.2716 -0.7097
C 2.8001 -0.2289 1.4202
H -3.5435 2.3208 -3.7595
C -2.1407 -0.9290 -2.2570
C -3.0583 -0.9901 -3.2942
H 1.3162 -0.6879 4.3412

Vibrational wavenumbers, cm⁻¹: 27, 30, 62, 87, 93, 164, 186, 243, 252, 274, 345, 370, 381, 414, 421, 478, 514, 522, 539, 555, 590, 619, 631, 658, 706, 720, 750, 765, 781, 794, 847, 848, 861, 883, 894, 919, 937, 968, 980, 984, 1004, 1013, 1024, 1031, 1050, 1060, 1074, 1081, 1111, 1143, 1172, 1182, 1200, 1206, 1227, 1252, 1282, 1290, 1307, 1320, 1339, 1356, 1362, 1373, 1408, 1444, 1463, 1482, 1488, 1501, 1512, 1524, 1537, 1599, 1653, 1655, 1770, 3043, 3069, 3070, 3091, 3105, 3123, 3137, 3140, 3167, 3185, 3194, 3209, 3238, 3254, 3553, 3611
Zero-point energy: 728.4 kJ/mol
Entropy at 298.15 K (vibrations below 60 cm^-1 counted as 60): 500.3 J/(mol K)
Rotational constants (GHz): 1.226, 0.240, 0.223

## O=C(Nc1ccccc1)N[C@@H]1[C@@H]2CCS[C@@H]2C[C@H]1B(O)O, C14H19BN2O3S

40
O=C(Nc1ccccc1)N[C@@H]1[C@@H]2CCS[C@@H]2C[C@H]1B(O)O C14H19BN2O3S
N 0.0273 0.8008 0.2968
H 0.5909 0.0190 -4.4171
O -2.8014 2.1201 1.6398
C 0.5746 -2.0265 0.3386
H -2.9546 -1.9889 2.4263
H 4.4010 1.6464 -3.3361
C 3.3410 1.5386 -3.1550
C 0.5655 -3.5095 0.6691
N 0.7968 2.7318 -0.7415
C 2.5670 0.7452 -3.9949
H 3.0217 0.2367 -4.8326
O -0.1483 2.8263 1.3099
H -2.1229 -0.9001 0.3899
S -0.9504 -3.7354 1.6268
H -0.3917 -2.3055 3.4703
C -1.9804 -0.3396 1.3233
H 0.5227 -4.1438 -0.2136
H -0.1940 -1.8444 -0.4167
H -2.1573 -0.7884 3.4346
O -4.3965 0.5072 1.2739
H -4.5422 -0.4256 1.1213
B -3.0676 0.8204 1.4064
H 1.4345 -3.7906 1.2640
H -0.3663 0.6808 2.2986
C 0.6117 1.2839 -2.6898
H 0.3573 0.3031 -0.5110
H 3.3624 2.7835 -1.3995
H -0.4561 1.2282 -2.5270
C 0.2390 -1.2795 1.6358
H -1.8632 2.3700 1.6702
C -0.7643 -2.1275 2.4640
C 1.3936 2.0572 -1.8316
C -2.0856 -1.3352 2.4910
H 1.1601 -1.1232 2.1982
H 1.5379 -1.7108 -0.0669
C 0.2018 2.1412 0.3510
C -0.5016 0.0516 1.4175
H 1.0735 3.6810 -0.5574
C 2.7611 2.1841 -2.0695
C 1.2028 0.6175 -3.7573

Vibrational wavenumbers, cm⁻¹: 17, 26, 41, 60, 64, 73, 85, 107, 130, 169, 212, 218, 235, 265, 275, 330, 352, 392, 414, 424, 436, 451, 472, 476, 483, 520, 525, 551, 618, 625, 636, 653, 670, 706, 709, 719, 736, 767, 777, 831, 841, 856, 861, 878, 884, 920, 936, 967, 991, 991, 1001, 1009, 1016, 1019, 1029, 1032, 1048, 1052, 1098, 1101, 1124, 1142, 1155, 1165, 1174, 1189, 1192, 1194, 1220, 1252, 1262, 1270, 1290, 1298, 1313, 1316, 1317, 1330, 1348, 1351, 1359, 1380, 1389, 1414, 1435, 1457, 1486, 1490, 1497, 1500, 1538, 1578, 1635, 1652, 1723, 2994, 3029, 3035, 3054, 3059, 3072, 3083, 3090, 3098, 3124, 3183, 3186, 3195, 3202, 3213, 3602, 3632, 3635, 3897
Zero-point energy: 864.9 kJ/mol
Entropy at 298.15 K (vibrations below 60 cm^-1 counted as 60): 598.4 J/(mol K)
Rotational constants (GHz): 0.373, 0.194, 0.147